Binding of pairs of molecules, calculated (gas phase, best geometry found, against the relaxed molecules far apart, ±0.1 kcal/mol):

{"pair": "C#N with O=CC=O", "interaction_energy_kcal_per_mol": -3.6, "closest_contact": "H···O 2.13 Å"}
{"pair": "COC[C@@H](C)N with O=c1cc[nH]c(=O)[nH]1", "interaction_energy_kcal_per_mol": -12.9, "closest_contact": "N···H 1.87 Å"}